## Conformers of C[C@@H]1CCN(B(O)O)[C@@H]2CC[C@]12C#N, calculated (gas phase, atoms numbered as in the SMILES, hydrogens last, machine-learned potential, ±0.1 kcal/mol)

| conformer | shape | relative energy (kcal/mol) |
| --- | --- | --- |
| 1 | C4-N5-B6-O7 -16°; N5-B6-O7-H23 179°; N5-B6-O8-H24 -4° | 0.00 |
| 2 | C4-N5-B6-O7 175°; N5-B6-O7-H23 -8°; N5-B6-O8-H24 178° | 0.44 |
| 3 | C4-N5-B6-O7 179°; N5-B6-O7-H23 0°; N5-B6-O8-H24 -179° | 1.82 |
| 4 | C4-N5-B6-O7 0°; N5-B6-O7-H23 -1°; N5-B6-O8-H24 -179° | 2.41 |
| 5 | C4-N5-B6-O7 179°; N5-B6-O7-H23 -177°; N5-B6-O8-H24 -177° | 2.77 |